**Proton affinities (computed, gas phase, 298.15 K, ±0.6 kcal/mol)**

CCC(=O)NC1CCCSC1:

ion formed: atom, proton affinity (kcal/mol)
CCC(=[OH+])NC1CCCSC1: O, 216.5
CCC(=O)NC1CCC[SH+]C1: S, 205.8

C=CCNC(=O)C(C=C)Cc1ccccc1:

C=CCNC(=[OH+])C(C=C)Cc1ccccc1: O, 221.9

Cc1ccc2ccc(C(N)=O)nc2c1:

Cc1ccc2ccc(C(N)=O)[nH+]c2c1: N, 227.5
Cc1ccc2ccc(C(N)=[OH+])nc2c1: O, 218.9

C=CC(NC(=O)c1ccccc1)C(N)=O:

C=CC(NC(=[OH+])c1ccccc1)C(N)=O: O, 219.8